Bond dissociation enthalpies of CC(C)(C)C1CN=NN1, calculated (gas phase, 298.15 K, ±0.02 eV):

{"bond": "C-C", "radicals_formed": "[CH3] (methyl radical) + C[C](C)C1CN=NN1", "bond_dissociation_enthalpy_ev": 3.769}
{"bond": "C-C", "radicals_formed": "C[C](C)C (tert-butyl radical) + [CH]1CN=NN1", "bond_dissociation_enthalpy_ev": 3.414}
{"bond": "C-H", "radicals_formed": "[CH2]C(C)(C)C1CN=NN1 + [H] (hydrogen atom)", "bond_dissociation_enthalpy_ev": 4.427}
{"bond": "C-H", "radicals_formed": "CC(C)(C)[C]1CN=NN1 + [H] (hydrogen atom)", "bond_dissociation_enthalpy_ev": 3.932}
{"bond": "C-H", "radicals_formed": "CC(C)(C)C1[CH]N=NN1 + [H] (hydrogen atom)", "bond_dissociation_enthalpy_ev": 3.560}
{"bond": "N-H", "radicals_formed": "CC(C)(C)C1CN=N[N]1 + [H] (hydrogen atom)", "bond_dissociation_enthalpy_ev": 4.006}